Molecules relaxed and distorted: computed positions (Å); atoms in the order of the SMILES, hydrogens last

# C=CO[C@H](/C=C\[S@@](C)=O)c1ccc(Cl)cc1

Relaxed:
atom  x (Å)   y (Å)   z (Å)
C1    -1.455  2.640   0.798
C2    -2.182  1.575   1.134
O3    -1.927  0.267   0.866
C4    -0.755  -0.008  0.103
C5    -0.923  -1.438  -0.328
C6    -0.608  -1.999  -1.495
S7    0.188   -1.241  -2.889
C8    -1.187  -1.477  -4.025
O9    0.312   0.222   -2.681
C10   0.505   0.131   0.934
C11   1.698   0.506   0.323
C12   2.871   0.594   1.063
C13   2.838   0.305   2.420
Cl14  4.296   0.415   3.350
C15   1.657   -0.068  3.047
C16   0.491   -0.154  2.296
H17   -0.521  2.583   0.261
H18   -1.819  3.613   1.087
H19   -3.104  1.663   1.690
H20   -0.705  0.653   -0.758
H21   -1.331  -2.080  0.445
H22   -0.744  -3.064  -1.644
H23   -2.044  -0.927  -3.644
H24   -1.406  -2.540  -4.114
H25   -0.867  -1.078  -4.984
H26   1.706   0.727   -0.738
H27   3.800   0.890   0.598
H28   1.653   -0.283  4.105
H29   -0.438  -0.429  2.776

9.107 eV higher:
atom  x (Å)   y (Å)   z (Å)
C1    -1.383  2.714   0.977
C2    -2.160  1.531   1.150
O3    -2.026  0.212   0.780
C4    -0.646  0.005   0.206
C5    -0.959  -1.438  -0.275
C6    -0.615  -1.950  -1.515
S7    0.106   -1.217  -2.901
C8    -1.187  -1.629  -3.992
O9    0.323   0.094   -2.706
C10   0.611   0.082   1.092
C11   1.602   0.518   0.330
C12   2.931   0.605   1.094
C13   2.762   0.330   2.440
Cl14  4.503   0.480   3.314
C15   1.525   0.022   2.964
C16   0.555   -0.042  2.236
H17   -0.503  2.542   0.212
H18   -1.749  3.599   1.039
H19   -3.035  1.584   1.631
H20   -0.639  0.693   -0.693
H21   -1.291  -2.079  0.330
H22   -0.724  -3.048  -1.697
H23   -2.087  -0.832  -3.736
H24   -1.466  -2.537  -4.217
H25   -0.894  -1.068  -5.011
H26   1.666   0.727   -0.681
H27   3.864   1.012   0.571
H28   1.643   -0.302  4.134
H29   -0.486  -0.480  2.765

# CC[C@H]1C[C@H]1c1ccc(C#N)cc1

2.395 eV higher:
atom  x (Å)   y (Å)   z (Å)
C1    2.438   1.150   -0.125
C2    1.330   1.513   -1.103
C3    0.105   1.946   -0.577
C4    -1.194  2.172   -1.000
C5    -0.907  1.434   0.279
C6    -0.853  -0.046  0.376
C7    -1.066  -0.896  -0.709
C8    -0.971  -2.274  -0.569
C9    -0.668  -2.829  0.674
C10   -0.567  -4.250  0.823
N11   -0.481  -5.399  0.944
C12   -0.468  -1.992  1.776
C13   -0.562  -0.620  1.620
H14   3.266   0.654   -0.628
H15   2.064   0.481   0.651
H16   2.831   2.042   0.365
H17   0.963   0.610   -1.594
H18   1.725   2.155   -1.893
H19   0.464   3.141   0.076
H20   -1.820  3.049   -0.938
H21   -1.325  1.591   -1.902
H22   -1.282  1.904   1.179
H23   -1.319  -0.487  -1.676
H24   -1.137  -2.922  -1.417
H25   -0.241  -2.423  2.740
H26   -0.403  0.025   2.473

Relaxed:
atom  x (Å)   y (Å)   z (Å)
C1    2.438   1.150   -0.125
C2    1.330   1.513   -1.103
C3    0.187   2.221   -0.426
C4    -1.194  2.172   -1.000
C5    -0.907  1.434   0.279
C6    -0.853  -0.046  0.376
C7    -1.066  -0.896  -0.709
C8    -0.971  -2.274  -0.569
C9    -0.668  -2.829  0.674
C10   -0.567  -4.250  0.823
N11   -0.481  -5.399  0.944
C12   -0.468  -1.992  1.776
C13   -0.562  -0.620  1.620
H14   3.266   0.654   -0.628
H15   2.064   0.481   0.651
H16   2.831   2.042   0.365
H17   0.963   0.610   -1.594
H18   1.725   2.155   -1.893
H19   0.464   3.141   0.076
H20   -1.820  3.049   -0.938
H21   -1.325  1.591   -1.902
H22   -1.282  1.904   1.179
H23   -1.319  -0.487  -1.676
H24   -1.137  -2.922  -1.417
H25   -0.241  -2.423  2.740
H26   -0.403  0.025   2.473

# COc1ccc(CN(C=O)C[C@H]2CO2)cc1

Relaxed:
atom  x (Å)   y (Å)   z (Å)
C1    2.502   2.991   -2.948
O2    1.125   2.669   -2.997
C3    0.595   2.067   -1.902
C4    1.305   1.774   -0.743
C5    0.651   1.145   0.319
C6    -0.693  0.814   0.245
C7    -1.380  0.114   1.388
N8    -1.733  -1.262  1.068
C9    -3.016  -1.695  1.112
O10   -3.379  -2.837  0.902
C11   -0.673  -2.194  0.740
C12   0.121   -2.591  1.948
C13   1.551   -2.871  1.844
O14   1.093   -1.636  2.402
C15   -1.390  1.115   -0.929
C16   -0.760  1.734   -1.991
H17   3.110   2.096   -2.800
H18   2.740   3.434   -3.908
H19   2.711   3.707   -2.153
H20   2.352   2.017   -0.651
H21   1.208   0.897   1.214
H22   -0.734  0.131   2.266
H23   -2.308  0.628   1.646
H24   -3.720  -0.887  1.360
H25   -1.143  -3.072  0.301
H26   -0.007  -1.731  0.007
H27   -0.440  -3.057  2.750
H28   2.017   -3.546  2.549
H29   2.033   -2.781  0.878
H30   -2.439  0.854   -1.012
H31   -1.292  1.972   -2.901

4.047 eV higher:
atom  x (Å)   y (Å)   z (Å)
C1    2.442   3.005   -3.046
O2    1.093   2.708   -3.063
C3    0.579   2.099   -1.943
C4    1.320   1.623   -0.747
C5    0.757   1.206   0.344
C6    -0.593  0.887   0.253
C7    -1.340  0.226   1.317
N8    -1.678  -1.267  1.002
C9    -3.147  -1.783  1.071
O10   -3.409  -2.869  0.751
C11   -0.684  -2.229  0.666
C12   0.233   -2.503  1.851
C13   1.591   -2.902  1.845
O14   1.155   -1.712  2.415
C15   -1.343  1.121   -0.965
C16   -0.750  1.769   -1.902
H17   3.149   2.251   -2.896
H18   2.773   3.382   -3.924
H19   2.658   3.647   -2.090
H20   2.359   2.064   -0.738
H21   1.357   0.922   1.091
H22   -0.717  0.203   2.321
H23   -2.282  0.511   1.631
H24   -3.705  -0.919  1.401
H25   -1.082  -3.136  0.283
H26   0.011   -1.736  -0.022
H27   -0.387  -2.938  2.667
H28   2.007   -3.567  2.583
H29   1.963   -2.727  0.855
H30   -2.358  0.788   -1.023
H31   -1.375  2.082   -2.903

# CC#CNC(=S)Nc1ccc(C#N)cc1

Relaxed:
atom  x (Å)   y (Å)   z (Å)
C1    -0.369  3.352   3.249
C2    0.470   2.988   2.111
C3    1.178   2.718   1.172
N4    1.930   2.358   0.111
C5    1.723   1.234   -0.665
S6    2.751   0.938   -1.925
N7    0.660   0.510   -0.242
C8    0.105   -0.687  -0.711
C9    -0.831  -1.293  0.137
C10   -1.463  -2.464  -0.232
C11   -1.166  -3.054  -1.462
C12   -1.817  -4.270  -1.852
N13   -2.346  -5.253  -2.161
C14   -0.239  -2.449  -2.308
C15   0.398   -1.271  -1.943
H16   -0.735  4.372   3.149
H17   -1.231  2.691   3.306
H18   0.182   3.270   4.185
H19   2.719   2.918   -0.169
H20   0.220   0.871   0.595
H21   -1.057  -0.840  1.093
H22   -2.181  -2.927  0.429
H23   -0.014  -2.901  -3.263
H24   1.113   -0.810  -2.602

1.806 eV higher:
atom  x (Å)   y (Å)   z (Å)
C1    -0.372  3.296   3.241
C2    0.448   3.046   2.159
C3    1.178   2.660   1.113
N4    1.888   2.412   0.063
C5    1.733   1.219   -0.666
S6    2.753   0.950   -1.875
N7    0.621   0.508   -0.235
C8    0.085   -0.699  -0.678
C9    -0.832  -1.287  0.127
C10   -1.436  -2.462  -0.263
C11   -1.201  -3.102  -1.465
C12   -1.858  -4.281  -1.837
N13   -2.335  -5.249  -2.161
C14   -0.228  -2.494  -2.293
C15   0.455   -1.217  -1.992
H16   -0.769  4.374   3.203
H17   -1.285  2.674   3.310
H18   0.154   3.206   4.167
H19   2.731   2.891   -0.156
H20   0.210   0.919   0.583
H21   -1.009  -0.815  1.109
H22   -2.191  -2.961  0.388
H23   -0.017  -2.850  -3.238
H24   1.127   -0.827  -2.612

# N#CCOCOCc1ccc(C#N)cc1

Relaxed:
atom  x (Å)   y (Å)   z (Å)
N1    2.993   -0.734  -0.964
C2    2.431   -0.752  -1.973
C3    1.738   -0.737  -3.275
O4    0.868   0.362   -3.400
C5    -0.429  0.102   -2.909
O6    -0.463  -0.191  -1.554
C7    -0.165  0.936   -0.725
C8    -0.409  0.544   0.699
C9    -1.679  0.682   1.255
C10   -1.921  0.306   2.568
C11   -0.878  -0.216  3.335
C12   -1.119  -0.598  4.697
N13   -1.317  -0.901  5.797
C14   0.397   -0.364  2.786
C15   0.627   0.017   1.471
H16   2.489   -0.649  -4.056
H17   1.207   -1.684  -3.399
H18   -0.851  -0.770  -3.413
H19   -0.997  1.005   -3.144
H20   0.872   1.240   -0.868
H21   -0.817  1.768   -1.012
H22   -2.484  1.088   0.657
H23   -2.903  0.416   3.005
H24   1.195   -0.771  3.388
H25   1.610   -0.101  1.038

1.799 eV higher:
atom  x (Å)   y (Å)   z (Å)
N1    2.948   -0.730  -0.967
C2    2.422   -0.797  -1.982
C3    1.703   -0.812  -3.264
O4    0.787   0.363   -3.335
C5    -0.381  0.103   -2.873
O6    -0.538  -0.165  -1.517
C7    -0.106  0.850   -0.711
C8    -0.389  0.636   0.638
C9    -1.617  0.739   1.232
C10   -1.943  0.276   2.563
C11   -0.851  -0.250  3.337
C12   -1.100  -0.551  4.694
N13   -1.300  -0.837  5.837
C14   0.449   -0.308  2.767
C15   0.602   0.015   1.498
H16   2.491   -0.585  -4.067
H17   1.235   -1.700  -3.463
H18   -0.829  -0.786  -3.408
H19   -0.965  1.004   -3.095
H20   0.942   1.232   -0.857
H21   -0.825  1.758   -1.082
H22   -2.508  1.104   0.699
H23   -2.919  0.456   2.969
H24   1.219   -0.778  3.384
H25   1.587   -0.128  1.008

# CS(=O)(=O)C(=O)C(=O)F

0.301 eV higher:
atom  x (Å)   y (Å)   z (Å)
C1    1.208   -0.547  -1.378
S2    0.095   -0.807  -0.088
O3    0.836   -1.311  1.051
O4    -1.061  -1.518  -0.514
C5    -0.429  0.922   0.370
O6    -0.027  1.814   -0.217
C7    -1.381  1.035   1.598
O8    -1.737  2.066   1.966
F9    -1.788  -0.129  2.077
H10   1.571   -1.529  -1.669
H11   2.001   0.043   -1.068
H12   0.657   -0.066  -2.176

Relaxed:
atom  x (Å)   y (Å)   z (Å)
C1    1.204   -0.527  -1.380
S2    0.098   -0.834  -0.046
O3    0.831   -1.327  1.077
O4    -1.062  -1.508  -0.537
C5    -0.416  0.871   0.383
O6    -0.015  1.817   -0.224
C7    -1.382  1.040   1.570
O8    -1.732  2.078   2.001
F9    -1.775  -0.131  2.052
H10   1.559   -1.514  -1.671
H11   2.027   0.089   -1.031
H12   0.665   -0.054  -2.194